## Geometry, computed (isolated molecules, Å, at the energy minimum)

16
C6H7BrO2
C -0.4059 -0.1429 0.2420
Br -3.8005 2.4455 -2.8681
H 2.1151 -2.3659 2.9806
H -1.2120 -0.5127 0.8597
H 0.2340 0.9820 -1.3919
C 0.9697 -0.5341 0.6030
C 2.2760 -1.7426 2.1090
H -2.7982 0.7426 -0.6649
H 2.7649 -2.3038 1.3173
C -2.1110 1.8705 -2.2972
H -1.2976 2.2386 -2.9037
O 0.9729 -1.3245 1.6898
C -1.9409 1.0782 -1.2345
O 1.9713 -0.2004 0.0178
H 2.8855 -0.8787 2.3597
C -0.6234 0.6483 -0.8185
SMILES: COC(=O)/C=C/C=C/Br

16
C6H7BrO2
O -1.6810 -0.6703 0.7032
H 2.3073 0.8052 -1.7161
H -1.5720 -1.1940 3.2513
C -1.3871 -0.1231 3.2470
O -0.3616 0.2006 2.3030
H 1.3191 0.7129 0.5709
H 2.2258 0.3750 -4.0809
C -0.6511 -0.1362 1.0339
H -2.3084 0.3952 2.9950
C 0.4545 0.2364 0.1301
C 1.4094 0.0999 -3.4335
Br -0.0105 -0.7168 -4.3519
C 1.4214 0.3240 -2.1146
H -0.5242 -0.4982 -1.5618
H -1.0110 0.2062 4.2085
C 0.3693 -0.0169 -1.1841
SMILES: COC(=O)/C=C/C=C\Br

16
C6H7BrO2
C -0.1185 -1.3474 0.9036
H -0.2201 3.4246 -0.7356
C -1.1577 2.9480 -1.0091
H -1.7647 -0.0943 1.2669
H -1.9903 3.6262 -0.8653
C -0.4816 0.8685 -0.1961
C 1.7275 -2.8544 0.5539
Br 3.3466 -3.3903 -0.2207
O -1.4176 1.8338 -0.1495
C -0.8436 -0.2291 0.7199
H 1.3263 -3.5723 1.2541
H -0.5051 -2.0749 1.6087
H -1.1007 2.6207 -2.0438
C 1.1347 -1.6924 0.2608
H 1.5681 -1.0014 -0.4457
O 0.4967 0.9347 -0.9023
SMILES: COC(=O)/C=C\C=C\Br